## Effects of one substituent (computed, gas phase, 298.15 K, ±0.5 kcal/mol)

### Addition of hydrogen cyanide to the carbonyl group with C#N

| substituent | molecule | product | reaction enthalpy (kcal/mol) |
| --- | --- | --- | --- |
| 4-chlorophenyl | CP(C)CC(=O)Cc1ccc(Cl)cc1 | CP(C)CC(O)(C#N)Cc1ccc(Cl)cc1 | -11.2 |
| H | CC(=O)CP(C)C | CP(C)CC(C)(O)C#N | -10.6 |
| 2-furyl | CP(C)CC(=O)Cc1ccco1 | CP(C)CC(O)(C#N)Cc1ccco1 | -10.0 |
| vinyl | C=CCC(=O)CP(C)C | C=CCC(O)(C#N)CP(C)C | -11.2 |
| hydroxy | CP(C)CC(=O)CO | CP(C)CC(O)(C#N)CO | -10.0 |
| cyanomethyl | CP(C)CC(=O)CCC#N | CP(C)CC(O)(C#N)CCC#N | -9.2 |

### Bond dissociation enthalpy

| substituent | molecule | product | bond dissociation enthalpy (kcal/mol) |
| --- | --- | --- | --- |
| acetamido | CSN1CCN(NC(C)=O)CC1 | CSN1[CH]CN(NC(C)=O)CC1 + [H] | 93.9 |
| cyclopropyl | CSN1CCN(C2CC2)CC1 | CSN1[CH]CN(C2CC2)CC1 + [H] | 93.9 |
| methylsulfonyl | CSN1CCN(S(C)(=O)=O)CC1 | CSN1[CH]CN(S(C)(=O)=O)CC1 + [H] | 94.4 |
| vinyl | C=CN1CCN(SC)CC1 | C=CN1C[CH]N(SC)CC1 + [H] | 93.8 |
| formyl | CSN1CCN(C=O)CC1 | CSN1[CH]CN(C=O)CC1 + [H] | 94.3 |
| benzyl | CSN1CCN(Cc2ccccc2)CC1 | CSN1[CH]CN(Cc2ccccc2)CC1 + [H] | 92.6 |
| carboxy | CSN1CCN(C(=O)O)CC1 | CSN1[CH]CN(C(=O)O)CC1 + [H] | 93.9 |
| acetyl | CSN1CCN(C(C)=O)CC1 | CSN1[CH]CN(C(C)=O)CC1 + [H] | 93.4 |
| hydroxy | CSN1CCN(O)CC1 | CSN1[CH]CN(O)CC1 + [H] | 93.7 |
| H | CSN1CCNCC1 | CSN1[CH]CNCC1 + [H] | 93.7 |
| tert-butyl | CSN1CCN(C(C)(C)C)CC1 | CSN1[CH]CN(C(C)(C)C)CC1 + [H] | 95.3 |
| chloro | CSN1CCN(Cl)CC1 | CSN1[CH]CN(Cl)CC1 + [H] | 93.8 |

| substituent | molecule | product | bond dissociation enthalpy (kcal/mol) |
| --- | --- | --- | --- |
| cyano | N#Cc1cccc(CN)c1 | N#Cc1[c]ccc(CN)c1 + [H] | 114.7 |
| difluoromethyl | NCc1cccc(C(F)F)c1 | NCc1cc[c]c(C(F)F)c1 + [H] | 113.1 |
| methoxycarbonyl | COC(=O)c1cccc(CN)c1 | COC(=O)c1[c]ccc(CN)c1 + [H] | 113.8 |
| hydroxy | NCc1cccc(O)c1 | NCc1cc[c]c(O)c1 + [H] | 113.9 |
| methylthio | CSc1cccc(CN)c1 | CSc1[c]ccc(CN)c1 + [H] | 112.4 |
| methylsulfonyl | CS(=O)(=O)c1cccc(CN)c1 | CS(=O)(=O)c1[c]ccc(CN)c1 + [H] | 114.6 |
| mercapto | NCc1cccc(S)c1 | NCc1cc[c]c(S)c1 + [H] | 113.0 |
| nitro | NCc1cccc([N+](=O)[O-])c1 | NCc1cc[c]c([N+](=O)[O-])c1 + [H] | 115.7 |
| 2-furyl | NCc1cccc(-c2ccco2)c1 | NCc1cc[c]c(-c2ccco2)c1 + [H] | 112.9 |
| formyl | NCc1cccc(C=O)c1 | NCc1cc[c]c(C=O)c1 + [H] | 113.4 |
| dimethylamino | CN(C)c1cccc(CN)c1 | CN(C)c1[c]ccc(CN)c1 + [H] | 111.3 |
| bromo | NCc1cccc(Br)c1 | NCc1cc[c]c(Br)c1 + [H] | 114.2 |